**Computed reaction enthalpies from bond strengths (isolated molecules, 298.15 K, bond dissociation enthalpies in kJ/mol, machine-learned potential, ±1.9 kJ/mol)**

Sc1nc(Br)c[nH]1 + C (methane) → Cc1c[nH]c(S)n1 + Br (hydrogen bromide): ΔH -32 kJ/mol
  broken: C-Br in Sc1nc(Br)c[nH]1 356, C-H in C (methane) 438
  formed: C-C in Cc1c[nH]c(S)n1 461, Br-H in Br (hydrogen bromide) 365